Distorted molecules: computed positions (Å), displacements from the relaxed shape (Å), forces (eV/Å, ±0.009) and work on the way back, half of force times distance (eV); atoms in the order of the SMILES, hydrogens last

## C=CCC[C@H](Cl)C(N)=O

atom	x (Å)	y (Å)	z (Å)	dx (Å)	dy (Å)	dz (Å)	Fx (eV/Å)	Fy (eV/Å)	Fz (eV/Å)	work (eV)
C1	0.209	3.501	0.217	0.009	0.013	-0.014	0.037	-0.596	0.449	0.007
C2	0.001	2.359	0.890	0.019	0.008	0.001	-0.441	1.027	-0.150	0.000
C3	0.707	1.107	0.600	0.005	0.040	-0.015	-0.331	-1.964	0.988	0.048
C4	-0.262	-0.061	0.192	-0.001	-0.028	0.012	0.676	2.535	-1.343	0.044
C5	0.458	-1.331	-0.033	0.039	0.045	-0.001	-1.728	-1.949	-0.135	0.077
Cl6	1.534	-1.273	-1.392	-0.037	0.016	0.018	0.861	0.208	-0.839	0.022
C7	-0.648	-2.481	-0.187	-0.020	-0.006	0.001	2.669	1.757	-1.861	0.033
N8	-0.777	-3.046	-1.415	0.011	-0.014	-0.010	-0.276	0.244	1.200	0.009
O9	-1.287	-2.703	0.781	0.012	0.061	-0.003	-1.714	-0.950	1.801	0.042
H10	0.973	3.564	-0.542	0.030	0.018	0.011	0.025	-0.010	-0.165	0.001
H11	-0.339	4.392	0.451	0.013	0.004	-0.011	-0.150	0.259	0.040	0.001
H12	-0.757	2.341	1.676	0.014	0.015	0.007	0.166	-0.030	-0.186	0.000
H13	1.459	1.235	-0.150	0.000	0.006	0.002	0.430	0.166	-0.508	0.000
H14	1.212	0.718	1.514	-0.009	-0.020	-0.006	-0.114	0.424	-0.413	0.002
H15	-0.784	0.250	-0.737	-0.009	-0.007	0.001	0.172	-0.250	0.402	0.000
H16	-0.994	-0.176	0.944	0.026	0.015	-0.005	-0.760	-0.326	0.895	0.015
H17	1.019	-1.603	0.835	-0.001	0.038	0.000	0.468	-0.229	0.497	0.005
H18	-1.481	-3.735	-1.514	-0.013	0.028	-0.015	-0.417	-0.480	-0.213	0.002
H19	-0.173	-2.816	-2.162	-0.016	0.011	-0.006	0.425	0.164	-0.457	0.001

Sum of the work: 0.308 eV. Energy above the relaxed shape: 0.313 eV

## CC(=O)O[C@H](CO)c1ccc(F)cc1

atom	x (Å)	y (Å)	z (Å)	dx (Å)	dy (Å)	dz (Å)	Fx (eV/Å)	Fy (eV/Å)	Fz (eV/Å)	work (eV)
C1	1.836	-2.168	-2.244	0.012	-0.072	-0.088	9.421	12.524	12.522	0.945
C2	0.922	-1.054	-1.956	0.117	-0.015	-0.099	-8.291	1.152	-0.010	0.493
O3	-0.388	-0.967	-2.290	-0.081	0.023	0.020	6.889	-0.943	0.661	0.283
O4	1.322	-0.182	-1.029	0.028	-0.056	-0.045	2.073	0.171	-0.628	-0.038
C5	0.472	0.891	-0.735	0.111	-0.012	-0.153	0.403	-2.648	10.893	0.795
C6	1.192	2.055	-0.084	-0.036	0.026	-0.031	-2.298	-0.770	-0.154	-0.034
O7	1.983	2.520	-1.039	-0.119	-0.011	0.000	4.690	0.034	-3.014	0.279
C8	-0.554	0.413	0.482	0.051	0.027	0.037	-4.535	2.761	-6.276	0.194
C9	-0.179	-0.270	1.545	-0.035	-0.056	-0.070	6.040	-0.612	3.136	0.198
C10	-1.014	-0.761	2.476	0.020	-0.091	-0.104	-4.708	-2.167	2.082	0.057
C11	-2.508	-0.762	2.358	-0.118	-0.252	0.007	12.449	6.367	-13.353	1.583
F12	-3.120	-0.964	3.284	0.137	-0.016	0.006	-9.139	-4.213	12.831	0.554
C13	-2.969	-0.011	1.285	-0.087	-0.087	0.085	10.457	1.125	-1.895	0.584
C14	-2.043	0.663	0.228	-0.067	0.144	-0.017	7.603	-8.050	19.986	1.004
H15	1.996	-2.699	-1.250	-0.016	-0.023	0.004	0.161	0.845	-1.085	0.013
H16	2.819	-1.755	-2.628	0.055	-0.115	-0.170	-1.106	-0.716	0.539	0.035
H17	1.481	-2.720	-2.748	0.033	0.025	0.190	-8.215	-12.713	-12.277	1.461
H18	-0.048	1.175	-1.453	0.127	-0.063	0.015	-4.438	2.244	-6.599	0.402
H19	0.572	2.901	0.223	-0.012	0.050	-0.029	-0.743	-0.528	-0.242	0.005
H20	1.645	1.753	0.806	-0.132	0.071	-0.022	1.286	-0.722	1.499	0.127
H21	2.526	1.721	-1.330	-0.110	-0.073	0.013	-0.770	1.929	0.302	0.026
H22	1.057	-0.258	1.828	0.139	0.084	0.055	-3.455	-0.433	-0.932	0.284
H23	-0.875	-1.309	3.418	-0.178	-0.170	-0.073	1.453	0.444	-0.393	0.153
H24	-3.861	0.022	1.089	0.088	-0.145	0.031	-9.583	0.664	-1.804	0.498
H25	-2.301	0.839	-0.556	0.038	-0.118	0.119	-5.642	4.256	-15.788	1.298

Sum of the work: 11.201 eV. Energy above the relaxed shape: 10.421 eV